# Computed conformers of C=C[C@H]1S[C@H](NC)N[C@H]2CC[C@@H](C(C)=O)[C@@H]12 (gas phase, atoms numbered as in the SMILES, hydrogens last, ±0.1 kcal/mol)

| conformer | shape | ΔE (kcal/mol) |
| --- | --- | --- |
| 1 | C1-C2-C3-S4 8°; S4-C5-N6-C7 169°; C11-C12-C13-C14 -143°; C2 on C3 equatorial; N6 on C5 axial; C10 on C9 equatorial; C12 on C16 axial; hydrogen bond N8-H···O15 2.07 Å | 0.00 |
| 2 | C1-C2-C3-S4 8°; S4-C5-N6-C7 54°; C11-C12-C13-C14 -143°; C2 on C3 equatorial; N6 on C5 axial; C10 on C9 equatorial; C12 on C16 axial; hydrogen bond N8-H···O15 2.07 Å | 3.12 |
| 3 | C1-C2-C3-S4 119°; S4-C5-N6-C7 162°; C11-C12-C13-C14 -31° | 4.70 |
| 4 | C1-C2-C3-S4 -4°; S4-C5-N6-C7 162°; C11-C12-C13-C14 -42° | 5.65 |
| 5 | C1-C2-C3-S4 120°; S4-C5-N6-C7 -53°; C11-C12-C13-C14 -30°; C2 on C3 axial; N6 on C5 equatorial; C10 on C9 axial; C12 on C16 equatorial | 5.86 |